**Conformers of CNc1ccc(F)c2cnnnc12 (computed, isolated molecules, atoms numbered as in the SMILES, hydrogens last, ±0.4 kJ/mol)**

conformer  shape              ΔE (kJ/mol)
1          C1-N2-C3-C4 10°    0.0
2          C1-N2-C3-C4 -151°  25.0